Calculated electron affinities of radicals (gas phase, 298.15 K, ±0.5 kcal/mol):

radical                         anion                            electron affinity (kcal/mol)
COC(=O)CN[CH]S(C)(=O)=O         COC(=O)CN[CH-]S(C)(=O)=O         39.0
COC(=O)[CH]NCS(C)(=O)=O         COC(=O)[CH-]NCS(C)(=O)=O         40.2
NC(=O)[CH]NC(=O)OC[N+](=O)[O-]  NC(=O)[CH-]NC(=O)OC[N+](=O)[O-]  43.4
[CH2]C(=O)c1cc2ccc(N)cc2o1      [CH2-]C(=O)c1cc2ccc(N)cc2o1      49.8
COC(=O)C[N]CS(C)(=O)=O          COC(=O)C[N-]CS(C)(=O)=O          50.6
CC(=O)c1cc2ccc([NH])cc2o1       CC(=O)c1cc2ccc([NH-])cc2o1       51.6
C=CC(C[O])OC(C)=O               C=CC(C[O-])OC(C)=O               52.5
[CH2]C(=O)OC(C=C)CO             C=CC(CO)OC([CH2-])=O             52.6
O=C(C=CC(O)CCO)[C]1CO1          O=C(C=CC(O)CCO)[C-]1CO1          53.9
[CH2]S(=O)(=O)CNCC(=O)OC        [CH2-]S(=O)(=O)CNCC(=O)OC        54.5
[O]C(C=CC(=O)C1CO1)CCO          O=C(C=CC([O-])CCO)C1CO1          73.0
[NH]C(=O)CNC(=O)OC[N+](=O)[O-]  [NH-]C(=O)CNC(=O)OC[N+](=O)[O-]  84.7
NC(=O)C[N]C(=O)OC[N+](=O)[O-]   NC(=O)C[N-]C(=O)OC[N+](=O)[O-]   86.8